Geometry, computed (gas phase, Å, at the energy minimum):

19
C8H7NO3
H 2.57 1.69 2.45
H -0.51 -0.13 1.54
H 1.64 0.17 2.52
C -0.39 -0.17 0.47
C 0.81 0.28 -1.57
C -0.18 -0.35 -2.31
H -0.10 -0.41 -3.38
O 2.75 1.53 -0.02
N -2.54 -1.37 0.40
O -3.39 -1.91 -0.29
H -2.08 -1.39 -2.22
H 0.79 1.70 2.35
C -1.37 -0.79 -0.29
C 0.71 0.37 -0.18
H 1.67 0.71 -2.05
C 1.81 1.07 0.57
C 1.69 1.16 2.07
O -2.58 -1.27 1.61
C -1.29 -0.90 -1.67

Structure: CC(=O)c1cccc([N+](=O)[O-])c1

23
C8H11NO2S
H 2.63 2.94 0.70
H -3.51 -1.91 0.39
H -2.93 0.13 1.74
H 1.54 -1.75 0.89
H -2.09 0.80 0.34
N -5.18 1.16 -0.21
C 1.40 -1.46 -0.15
H 3.94 1.91 0.07
H 2.67 2.45 -1.01
C -0.05 -1.10 -0.38
C 2.31 -0.31 -0.53
H 2.17 -0.03 -1.57
O 1.25 0.89 1.23
O -0.41 -0.30 -1.21
C -4.17 0.74 0.17
C -2.71 -1.24 0.08
H -2.68 -1.22 -1.01
C 2.07 0.91 0.33
H 1.61 -2.33 -0.77
C -2.91 0.16 0.65
H 3.36 -0.60 -0.42
S -1.18 -1.98 0.66
C 2.88 2.14 0.01

Structure: CC(=O)CCC(=O)SCCC#N

19
C6H10N2S
C -0.99 1.00 1.06
N 0.29 2.62 0.65
N -0.79 2.28 1.36
C 0.27 -1.92 0.65
H -0.59 -1.94 1.32
H -1.05 -2.19 -1.74
H 0.95 -0.88 -1.09
H -1.82 0.47 1.51
C 0.07 -0.87 -0.44
H 0.65 3.55 0.70
S 2.15 1.80 -1.16
H -2.06 -1.20 -0.68
C 0.78 1.59 -0.09
C -0.04 0.50 0.14
H 0.38 -2.91 0.22
C -1.15 -1.20 -1.29
H 3.10 1.46 -0.28
H 1.15 -1.70 1.25
H -1.29 -0.47 -2.09

Structure: CC(C)c1cn[nH]c1S

24
C8H13Cl2N
H 0.37 2.50 0.50
H -1.96 0.41 2.35
C 0.78 1.53 0.82
H -2.46 -0.43 0.05
C -1.44 -0.27 0.39
N 0.00 0.93 1.90
C -1.39 0.76 1.50
Cl 0.35 -0.61 -3.30
C -0.30 -1.08 -1.69
H 0.06 1.52 2.72
H 0.30 -2.53 -0.22
C -0.58 0.14 -0.81
H 1.41 -2.40 -1.58
H 1.57 -0.96 0.94
H -1.06 -1.21 0.78
H 1.27 1.12 -1.22
Cl -1.44 1.46 -1.68
H -1.84 1.70 1.15
C 0.78 -1.82 -0.91
H 1.80 1.70 1.18
H -1.20 -1.66 -1.89
H 2.59 -0.66 -0.47
C 1.56 -0.74 -0.13
C 0.82 0.59 -0.37

Structure: Cl[C@H]1CC[C@@H]2CNCC[C@@]21Cl

26
C9H14O3
H -1.17 0.68 -1.68
C 1.52 -0.38 0.91
O -0.64 1.53 1.21
H -2.30 -0.24 -0.71
C -0.68 0.63 0.39
C 0.08 -2.13 -1.51
C -1.71 0.68 -0.73
O -3.39 1.86 0.55
O 1.46 -2.09 -1.80
H -2.02 2.80 -0.68
H 2.13 -1.28 0.94
H 0.31 -2.64 0.54
H 3.97 1.70 2.07
H -0.26 -3.13 -1.78
H -3.31 1.90 -1.46
C -2.61 1.89 -0.63
H -2.78 2.00 1.28
H -0.47 -1.42 -2.14
C 2.19 0.83 1.34
H 1.79 -1.23 -1.54
H 4.02 -0.12 1.80
C -0.21 -1.88 -0.03
C 0.25 -0.53 0.45
H -1.28 -2.01 0.15
H 1.64 1.76 1.32
C 3.46 0.80 1.76

Structure: C=C/C=C(/CCO)C(=O)CCO